Conformers, computed (isolated molecules, atoms numbered as in the SMILES, hydrogens last, from a machine-learned potential, ±0.4 kJ/mol)

**FC(F)(F)NC(=S)NC1CCC1**

| conformer | shape | ΔE (kJ/mol) |
| --- | --- | --- |
| 1 | F1-C2-N5-C6 69°; C2-N5-C6-S7 151°; N5-C6-N8-C9 -179°; C6-N8-C9-C10 81° | 0.00 |
| 2 | F1-C2-N5-C6 170°; C2-N5-C6-S7 -146°; N5-C6-N8-C9 -180°; C6-N8-C9-C10 175° | 5.87 |
| 3 | F1-C2-N5-C6 -170°; C2-N5-C6-S7 147°; N5-C6-N8-C9 178°; C6-N8-C9-C10 -54° | 11.49 |
| 4 | F1-C2-N5-C6 60°; C2-N5-C6-S7 5°; N5-C6-N8-C9 -1°; C6-N8-C9-C10 180° | 18.93 |
| 5 | F1-C2-N5-C6 57°; C2-N5-C6-S7 9°; N5-C6-N8-C9 -178°; C6-N8-C9-C10 -80° | 19.74 |

**C[C@@H]1CC[C@@H](S)[C@@]2(C)CN[C@@H](/C=C/C(F)F)CC[C@@]2(F)S1**

| conformer | shape | ΔE (kJ/mol) |
| --- | --- | --- |
| 1 | C4-C5-S6-H31 -66°; N10-C11-C12-C13 7°; C12-C13-C14-F15 122° | 0.00 |
| 2 | C4-C5-S6-H31 -65°; N10-C11-C12-C13 -120°; C12-C13-C14-F15 121° | 5.86 |
| 3 | C4-C5-S6-H31 -167°; N10-C11-C12-C13 -120°; C12-C13-C14-F15 6° | 7.82 |
| 4 | C4-C5-S6-H31 -66°; N10-C11-C12-C13 127°; C12-C13-C14-F15 6° | 13.51 |
| 5 | C4-C5-S6-H31 -168°; N10-C11-C12-C13 128°; C12-C13-C14-F15 -8° | 13.85 |

**CC(C)(C)[C@@H](C=O)CC#N**

| conformer | shape | ΔE (kJ/mol) |
| --- | --- | --- |
| 1 | C1-C2-C5-C6 167°; C2-C5-C6-O7 99°; C2-C5-C8-C9 166° | 0.00 |
| 2 | C1-C2-C5-C6 -55°; C2-C5-C6-O7 124°; C2-C5-C8-C9 85° | 0.76 |
| 3 | C1-C2-C5-C6 -46°; C2-C5-C6-O7 137°; C2-C5-C8-C9 -58° | 3.77 |
| 4 | C1-C2-C5-C6 51°; C2-C5-C6-O7 -121°; C2-C5-C8-C9 -78° | 8.09 |